Bonds broken and formed (calculated, isolated molecules, 298.15 K, bond dissociation enthalpies in kcal/mol, ±0.6 kcal/mol)

c1ccc(OCC2CC2)cc1 + water, O → OCOc1ccccc1 + cyclopropane, C1CC1; broken C-C in c1ccc(OCC2CC2)cc1 97.0, O-H in water, O 118.6; formed C-O in OCOc1ccccc1 98.0, C-H in cyclopropane, C1CC1 108.7; ΔH 215.6 - 206.7 = 8.9 kcal/mol

CS(=O)(=O)c1cccnc1C1CC1 + chlorine, ClCl → hydrogen chloride, Cl + CS(=O)(=O)c1ccc(Cl)nc1C1CC1; broken H-C in CS(=O)(=O)c1cccnc1C1CC1 107.2, Cl-Cl in chlorine, ClCl 57.8; formed H-Cl in hydrogen chloride, Cl 103.0, C-Cl in CS(=O)(=O)c1ccc(Cl)nc1C1CC1 92.7; ΔH 165.0 - 195.7 = -30.7 kcal/mol